Computed electron affinities of radicals (isolated molecules, 298.15 K, from a machine-learned potential, ±0.02 eV)

radical	anion	electron affinity (eV)
[O]Cc1nccc(O)n1	[O-]Cc1nccc(O)n1	2.116
[O]c1ccnc(CO)n1	[O-]c1ccnc(CO)n1	3.719
[O]c1ccnc(C=O)n1	O=Cc1nccc([O-])n1	3.866